Conformers (computed, gas phase, atoms numbered as in the SMILES, hydrogens last, machine-learned potential, ±0.4 kJ/mol)

CN(C)[C@H]1C[C@@H](N)CN[C@@H]1C(=O)O

conformer,shape,ΔE (kJ/mol)
1,C1-N2-C4-C5 80°; C5-C6-N7-H24 -174°; N9-C10-C11-O12 9°; C10-C11-O13-H30 6°; hydrogen bond O13-H···N2 1.80 Å,0.0
2,C1-N2-C4-C5 74°; C5-C6-N7-H24 -59°; N9-C10-C11-O12 -52°; C10-C11-O13-H30 178°; N2 on C4 equatorial; N7 on C6 equatorial; C11 on C10 equatorial,2.0
3,C1-N2-C4-C5 74°; C5-C6-N7-H24 -180°; N9-C10-C11-O12 -52°; C10-C11-O13-H30 178°; N2 on C4 equatorial; N7 on C6 equatorial; C11 on C10 equatorial,2.1
4,C1-N2-C4-C5 71°; C5-C6-N7-H24 -180°; N9-C10-C11-O12 122°; C10-C11-O13-H30 -180°; N2 on C4 equatorial; N7 on C6 equatorial; C11 on C10 equatorial,5.9
5,C1-N2-C4-C5 -75°; C5-C6-N7-H24 -57°; N9-C10-C11-O12 -54°; C10-C11-O13-H30 -180°; N2 on C4 equatorial; N7 on C6 equatorial; C11 on C10 equatorial,8.7

C=C[C@H](O/C=C/B(O)O)C(=O)OC

conformer,shape,ΔE (kJ/mol)
1,C1-C2-C3-O4 -134°; C2-C3-O4-C5 174°; C3-O4-C5-C6 -1°; C5-C6-B7-O8 1°; C6-B7-O8-H20 -180°,0.0
2,C1-C2-C3-O4 -131°; C2-C3-O4-C5 172°; C3-O4-C5-C6 -1°; C5-C6-B7-O8 -180°; C6-B7-O8-H20 0°,2.1
3,C1-C2-C3-O4 3°; C2-C3-O4-C5 169°; C3-O4-C5-C6 0°; C5-C6-B7-O8 -178°; C6-B7-O8-H20 0°,2.2